## Computed conformers of O=C(N[C@H]1CC[C@H]2S[C@@H](CCO)C[C@H]21)c1nc[nH]n1 (isolated molecules, atoms numbered as in the SMILES, hydrogens last, ±0.1 kcal/mol)

{"conformer": "1", "shape": "O1-C2-N3-C4 -1°; C2-N3-C4-C5 174°; S8-C9-C10-C11 -72°; C9-C10-C11-O12 70°; C10-C11-O12-H32 -64°", "relative_energy_kcal_per_mol": 0.00}
{"conformer": "2", "shape": "O1-C2-N3-C4 3°; C2-N3-C4-C5 89°; S8-C9-C10-C11 -65°; C9-C10-C11-O12 -63°; C10-C11-O12-H32 172°", "relative_energy_kcal_per_mol": 1.00}
{"conformer": "3", "shape": "O1-C2-N3-C4 -1°; C2-N3-C4-C5 174°; S8-C9-C10-C11 -177°; C9-C10-C11-O12 177°; C10-C11-O12-H32 -180°", "relative_energy_kcal_per_mol": 1.36}
{"conformer": "4", "shape": "O1-C2-N3-C4 1°; C2-N3-C4-C5 90°; S8-C9-C10-C11 180°; C9-C10-C11-O12 57°; C10-C11-O12-H32 65°", "relative_energy_kcal_per_mol": 2.08}
{"conformer": "5", "shape": "O1-C2-N3-C4 -7°; C2-N3-C4-C5 139°; S8-C9-C10-C11 -59°; C9-C10-C11-O12 179°; C10-C11-O12-H32 62°", "relative_energy_kcal_per_mol": 2.35}